## Reaction enthalpies from bond strengths, calculated (gas phase, 298.15 K, bond dissociation enthalpies in kcal/mol, from a machine-learned potential, ±0.5 kcal/mol)

O=C(O)c1cc2ccc(Br)cc2o1 + ammonia, N -> NBr + O=C(O)c1cc2ccccc2o1
Broken: Br-C in O=C(O)c1cc2ccc(Br)cc2o1 81.7, N-H in ammonia, N 107.2
Formed: Br-N in NBr 52.1, C-H in O=C(O)c1cc2ccccc2o1 113.1
ΔH = 188.9 - 165.2 = 23.7 kcal/mol

COc1c[nH]c(C)n1 + hydrogen, [H][H] -> Cc1ncc[nH]1 + methanol, CO
Broken: C-O in COc1c[nH]c(C)n1 106.3, H-H in hydrogen, [H][H] 104.1
Formed: C-H in Cc1ncc[nH]1 117.5, O-H in methanol, CO 104.7
ΔH = 210.4 - 222.2 = -11.8 kcal/mol